# Vibrations, computed (isolated molecules, harmonic)

## C/C(=C\c1coc(C(=O)F)c1Cl)[C@H]1CCCC[C@@H]1CS(N)(=O)=O, C15H19ClFNO4S

Vibrational wavenumbers, cm⁻¹: 13, 23, 30, 48, 63, 67, 74, 87, 115, 138, 145, 160, 179, 196, 201, 220, 237, 256, 280, 295, 310, 313, 317, 350, 398, 405, 416, 430, 451, 473, 491, 526, 546, 560, 562, 571, 607, 646, 674, 678, 743, 762, 766, 784, 803, 818, 824, 847, 872, 888, 891, 912, 934, 956, 981, 983, 1038, 1054, 1068, 1076, 1089, 1098, 1103, 1114, 1127, 1133, 1153, 1179, 1199, 1212, 1221, 1231, 1266, 1276, 1290, 1300, 1322, 1325, 1336, 1355, 1371, 1375, 1377, 1386, 1391, 1400, 1410, 1412, 1435, 1456, 1488, 1493, 1497, 1498, 1504, 1510, 1558, 1596, 1630, 1703, 1864, 3002, 3006, 3019, 3024, 3025, 3028, 3031, 3056, 3077, 3080, 3085, 3098, 3110, 3114, 3126, 3155, 3290, 3527, 3636
Zero-point energy: 208.3 kcal/mol
Entropy at 298.15 K (vibrations below 60 cm^-1 counted as 60): 667.3 J/(mol K)
Rotational constants (GHz): 0.364, 0.098, 0.084

## C/C(=C/c1nc([N+](=O)[O-])nc(CCO)c1CO)[Si](C)(C)CCN, C14H24N4O4Si

Vibrational wavenumbers, cm⁻¹: 25, 30, 38, 46, 63, 75, 85, 93, 109, 120, 139, 143, 148, 151, 180, 189, 195, 201, 204, 210, 220, 225, 242, 256, 269, 274, 300, 311, 335, 341, 368, 391, 427, 443, 454, 491, 517, 537, 559, 586, 622, 635, 667, 680, 698, 713, 738, 753, 774, 788, 803, 824, 824, 834, 837, 866, 872, 891, 905, 913, 966, 969, 989, 997, 1010, 1050, 1056, 1075, 1078, 1083, 1108, 1140, 1163, 1169, 1210, 1213, 1234, 1264, 1270, 1276, 1290, 1296, 1309, 1332, 1349, 1361, 1392, 1401, 1405, 1412, 1425, 1426, 1432, 1454, 1457, 1463, 1464, 1465, 1470, 1477, 1488, 1491, 1497, 1509, 1514, 1533, 1569, 1610, 1628, 1652, 1655, 3011, 3023, 3025, 3028, 3029, 3029, 3036, 3037, 3046, 3082, 3089, 3090, 3094, 3103, 3105, 3107, 3108, 3111, 3111, 3148, 3433, 3485, 3569, 3788
Zero-point energy: 241.4 kcal/mol
Entropy at 298.15 K (vibrations below 60 cm^-1 counted as 60): 718.8 J/(mol K)
Rotational constants (GHz): 0.330, 0.182, 0.143